Computed geometry (isolated molecules, Å, at the energy minimum)

CN(B(O)O)C1CCCC1, C6H14BNO2:

24
C6H14BNO2
H 2.2154 -2.4184 1.0625
N -0.3248 1.0815 -0.4134
C 1.3783 -1.7225 1.0689
H 0.1036 -3.0718 -0.0384
H 1.3574 -1.2439 2.0508
H 0.5168 1.2583 1.4955
H 0.0443 2.7751 0.7726
H -1.1497 1.6805 -3.4572
C -0.8683 -1.2117 0.4665
C 0.0072 -0.3363 -0.4473
O -0.8133 1.1035 -2.7714
H -1.1892 1.6906 1.4351
H -1.1128 -0.6664 1.3810
C 0.0280 -2.3949 0.8159
H -1.8050 -1.4893 -0.0141
C 1.4711 -0.6605 -0.0348
H -1.1964 3.4878 -0.7006
H 1.9986 0.2360 0.2873
H -0.1427 -0.6533 -1.4757
C -0.2485 1.7302 0.8796
B -0.7726 1.7639 -1.5661
O -1.1769 3.0837 -1.5661
H -0.3317 -2.9716 1.6666
H 2.0110 -1.0503 -0.8972

Rotational constants (GHz): 2.667, 0.760, 0.702

CN(C#Cc1nnsn1)[C@@H]1CC[C@@H]([N+](=O)[O-])C1, C9H11N5O2S:

28
C9H11N5O2S
C 1.0310 -0.2388 -1.3020
C 0.1529 -1.1342 1.2854
C -0.0470 1.3120 1.0538
H -2.0101 -1.3494 1.6894
H -1.6082 -0.7431 0.0822
H 1.7140 0.2810 1.8235
C -0.4656 -0.9928 -3.3198
C -1.3408 0.7298 1.5938
C 2.7593 1.1068 -0.3909
H 0.2932 2.1752 1.6192
O -0.2776 0.7770 3.6830
N -1.7006 -1.5499 -3.0377
H 0.4373 -1.9245 0.5946
N 1.7369 0.0800 -0.2174
H 0.3441 -1.4865 2.2970
S -1.3804 -1.5014 -5.4276
N -0.1349 -0.8921 -4.5979
C 0.9740 0.1482 1.0382
H -2.2421 1.2616 1.3075
C -1.3139 -0.7266 1.1322
O -2.4427 0.6712 3.6416
H 3.3257 0.8920 -1.2923
H 2.3273 2.1079 -0.4735
H -0.2438 1.6242 0.0257
H 3.4277 1.0770 0.4667
N -1.3528 0.7423 3.0990
C 0.3584 -0.5653 -2.2557
N -2.3213 -1.8816 -4.1181

Rotational constants (GHz): 0.842, 0.194, 0.166